**Geometry and vibrations, calculated (isolated molecules, Å, at the energy minimum)**

N#CCC(=O)C#N, C4H2N2O

9
N#CCC(=O)C#N C4H2N2O
C -0.81 0.08 -0.34
H -1.27 0.32 -1.29
H -1.42 -0.67 0.17
C -0.72 1.27 0.50
C 1.37 -0.81 0.58
N 1.99 -1.05 1.53
C 0.55 -0.53 -0.61
O 0.94 -0.81 -1.71
N -0.63 2.21 1.17

Vibrational wavenumbers, cm⁻¹: 43, 112, 184, 246, 344, 403, 463, 580, 673, 749, 941, 973, 1150, 1250, 1317, 1455, 1779, 2270, 2307, 3062, 3140
Zero-point energy: 140.2 kJ/mol
Entropy at 298.15 K (vibrations below 60 cm^-1 counted as 60): 348.2 J/(mol K)
Rotational constants (GHz): 3.876, 2.239, 1.533

N#CCc1cccnc1CC#N, C9H7N3

19
N#CCc1cccnc1CC#N C9H7N3
C -0.35 0.88 -1.71
C -0.62 -0.03 -0.54
H 0.62 -1.16 2.39
C 1.40 2.04 0.63
H 2.16 0.29 1.46
C 0.85 0.50 -2.45
C 0.29 -0.17 0.52
C 1.60 0.59 0.58
C -1.25 -1.72 1.50
N -1.78 -0.69 -0.59
H -1.54 -2.40 2.29
H 2.22 0.36 -0.29
N 1.83 0.19 -2.99
N 1.20 3.17 0.65
C -0.05 -1.03 1.56
C -2.08 -1.51 0.41
H -0.24 1.92 -1.39
H -3.03 -2.03 0.33
H -1.21 0.82 -2.38

Vibrational wavenumbers, cm⁻¹: 32, 77, 93, 119, 182, 282, 287, 352, 365, 395, 412, 451, 457, 538, 632, 652, 731, 792, 816, 879, 937, 941, 945, 953, 974, 1004, 1086, 1126, 1185, 1209, 1230, 1256, 1281, 1308, 1344, 1353, 1470, 1475, 1484, 1492, 1623, 1640, 2296, 2297, 3063, 3066, 3115, 3134, 3183, 3188, 3216
Zero-point energy: 373.3 kJ/mol
Entropy at 298.15 K (vibrations below 60 cm^-1 counted as 60): 423.0 J/(mol K)
Rotational constants (GHz): 1.309, 0.824, 0.622

C=CCCO/C=C/C#N, C7H9NO

18
C=CCCO/C=C/C#N C7H9NO
C 0.11 -0.38 -0.55
H -1.89 0.67 -1.75
O -0.84 -0.48 0.51
C -2.51 0.53 -0.87
H 3.82 0.38 0.17
H -2.71 -0.14 1.12
C 3.19 0.45 1.05
C -3.86 0.97 -0.96
H -0.25 -0.94 -1.41
C -2.06 -0.02 0.27
H 2.13 -0.96 -0.88
N -4.96 1.33 -1.04
H 1.25 -1.97 0.27
C 2.00 -0.14 1.09
H 3.56 1.02 1.88
H 0.22 0.67 -0.83
C 1.43 -0.94 -0.05
H 1.38 -0.06 1.97

Vibrational wavenumbers, cm⁻¹: 39, 82, 91, 131, 154, 233, 257, 309, 376, 455, 507, 514, 625, 698, 792, 841, 878, 944, 973, 979, 1024, 1047, 1060, 1101, 1169, 1252, 1262, 1286, 1311, 1321, 1363, 1371, 1420, 1462, 1481, 1519, 1679, 1696, 2276, 3024, 3042, 3077, 3096, 3144, 3170, 3211, 3231, 3238
Zero-point energy: 384.1 kJ/mol
Entropy at 298.15 K (vibrations below 60 cm^-1 counted as 60): 408.2 J/(mol K)
Rotational constants (GHz): 6.542, 0.540, 0.535

C=CCCO/C=C\C#N, C7H9NO

18
C=CCCO/C=C\C#N C7H9NO
N 2.17 -1.55 -0.56
H -0.47 -1.30 0.12
H -1.98 -0.40 0.31
H -0.88 1.72 -0.08
C 0.45 -0.50 2.41
C -0.39 0.55 -1.80
H 0.71 0.97 -0.03
C -0.33 0.82 -0.33
C 1.88 -1.29 0.54
C -1.17 1.21 -2.65
C -0.90 -0.35 0.44
C 1.59 -0.98 1.89
H -1.81 2.02 -2.31
O -0.73 -0.20 1.86
H 0.25 -0.25 -2.17
H 0.42 -0.31 3.47
H 2.40 -1.14 2.59
H -1.19 0.97 -3.70

Vibrational wavenumbers, cm⁻¹: 64, 68, 97, 144, 175, 241, 318, 339, 391, 450, 494, 583, 643, 736, 796, 819, 885, 942, 953, 970, 980, 1013, 1037, 1073, 1163, 1198, 1270, 1300, 1323, 1332, 1358, 1414, 1446, 1461, 1497, 1525, 1671, 1695, 2265, 3051, 3083, 3099, 3142, 3143, 3158, 3199, 3217, 3237
Zero-point energy: 385.5 kJ/mol
Entropy at 298.15 K (vibrations below 60 cm^-1 counted as 60): 403.2 J/(mol K)
Rotational constants (GHz): 2.484, 1.125, 0.822